Bonds broken and formed, computed (isolated molecules, 298.15 K, bond dissociation enthalpies in kcal/mol, ±0.5 kcal/mol)

N#CCC(=S)CCO + ClCl → OCCC(=S)Cl + N#CCCl; broken C-C in N#CCC(=S)CCO 74.5, Cl-Cl in ClCl 57.8; formed C-Cl in OCCC(=S)Cl 77.2, C-Cl in N#CCCl 71.1; ΔH 132.3 - 148.3 = -16.0 kcal/mol